# Vibrations, computed (isolated molecules, harmonic)

## C#C[C@@H]1C[C@H](/N=C/c2cnc3cnoc3n2)CCS1, C13H12N4OS

Frequencies (harmonic, cm-1): 17, 37, 47, 71, 98, 125, 131, 180, 201, 240, 241, 256, 327, 340, 359, 394, 420, 451, 454, 467, 506, 520, 569, 602, 618, 652, 658, 677, 693, 701, 712, 771, 811, 820, 856, 879, 892, 901, 920, 943, 953, 986, 990, 1008, 1032, 1061, 1076, 1105, 1122, 1144, 1187, 1222, 1228, 1239, 1257, 1267, 1294, 1320, 1329, 1331, 1349, 1366, 1367, 1391, 1393, 1416, 1472, 1478, 1492, 1498, 1529, 1601, 1630, 1701, 2177, 2947, 3028, 3037, 3040, 3044, 3048, 3094, 3103, 3110, 3216, 3259, 3464
Zero-point energy: 147.2 kcal/mol
Entropy at 298.15 K (vibrations below 60 cm^-1 counted as 60): 539.9 J/(mol K)
Rotational constants (GHz): 1.073, 0.114, 0.110

## C#C[C@@H]1C[C@H](/N=C\c2cnc3cnoc3n2)CCS1, C13H12N4OS

Frequencies (harmonic, cm-1): 18, 36, 40, 93, 108, 112, 145, 174, 234, 243, 252, 271, 317, 334, 377, 406, 444, 451, 453, 476, 513, 542, 547, 616, 623, 650, 655, 681, 696, 703, 714, 765, 811, 826, 858, 878, 891, 899, 918, 920, 944, 955, 972, 1021, 1034, 1056, 1068, 1077, 1122, 1146, 1174, 1219, 1224, 1239, 1256, 1263, 1271, 1292, 1330, 1331, 1358, 1370, 1380, 1392, 1406, 1441, 1470, 1476, 1489, 1500, 1530, 1601, 1629, 1683, 2176, 3026, 3032, 3041, 3044, 3045, 3096, 3097, 3104, 3109, 3189, 3259, 3464
Zero-point energy: 147.4 kcal/mol
Entropy at 298.15 K (vibrations below 60 cm^-1 counted as 60): 533.3 J/(mol K)
Rotational constants (GHz): 0.721, 0.167, 0.153

## COC(=O)[C@@H]1CCN[C@@H]1N[C@@H]1CCCC[C@@H]1S(=O)(=O)CN, C13H25N3O4S

Frequencies (harmonic, cm-1): 25, 30, 42, 50, 61, 82, 103, 116, 127, 150, 155, 177, 194, 205, 221, 242, 249, 271, 280, 301, 305, 335, 359, 380, 396, 410, 436, 457, 491, 499, 527, 581, 593, 625, 676, 709, 711, 765, 793, 803, 822, 852, 860, 861, 876, 882, 892, 926, 939, 940, 968, 984, 998, 1002, 1012, 1055, 1068, 1085, 1094, 1102, 1111, 1118, 1127, 1145, 1148, 1161, 1166, 1184, 1190, 1205, 1219, 1227, 1233, 1248, 1260, 1285, 1289, 1296, 1312, 1323, 1334, 1337, 1345, 1348, 1361, 1369, 1378, 1384, 1389, 1397, 1401, 1412, 1422, 1475, 1481, 1487, 1488, 1495, 1495, 1496, 1497, 1506, 1510, 1511, 1523, 1647, 1773, 2970, 3010, 3017, 3032, 3033, 3048, 3049, 3057, 3065, 3067, 3068, 3081, 3096, 3106, 3108, 3115, 3120, 3130, 3151, 3166, 3182, 3466, 3504, 3505, 3592
Zero-point energy: 250.7 kcal/mol
Entropy at 298.15 K (vibrations below 60 cm^-1 counted as 60): 634.8 J/(mol K)
Rotational constants (GHz): 0.415, 0.215, 0.189